Conformers, computed (gas phase, atoms numbered as in the SMILES, hydrogens last, ±0.4 kJ/mol)

**C(#C[C@H]1SCC[C@@H]2CCC[C@H]21)c1ccccc1**

conformer,shape,ΔE (kJ/mol)
1,C2 on C3 axial; C8 on C7 equatorial; C10 on C11 equatorial,0.00
2,differs in other angles,28.35

**C(#C[C@H]1SCC[C@@H]2CCC[C@@H]21)c1ccccc1**

conformer,shape,ΔE (kJ/mol)
1,differs in other angles,0.00
2,differs in other angles,3.06
3,differs in other angles,3.36